Isomers, calculated (isolated molecules, 298.15 K)

C8H15NO (±0.02 eV)

| isomer | enthalpy above the lowest of these (eV) |
| --- | --- |
| C1CN[C@H]2CCCO[C@@H]2C1 | 0.000 |
| CN(C)C1CCC(=O)CC1 | 0.251 |
| C1CNC[C@H]2OCC[C@H]2C1 | 0.444 |
| C=C[C@H]1CCC[C@H](OC)N1 | 0.762 |
| CC#C[C@H](CO)CN(C)C | 1.980 |

C9H12ClNOS (±0.01 eV)

| isomer | enthalpy above the lowest of these (eV) |
| --- | --- |
| CO/C(Cc1cccs1)=N/CCCl | 0.000 |
| CO/C(Cc1cccs1)=N\CCCl | 0.190 |

C8H11NO3 (±0.02 eV)

| isomer | enthalpy above the lowest of these (eV) |
| --- | --- |
| COCN(C=O)Cc1ccco1 | 0.000 |
| C=C[C@H](C=O)OC/C=C/C(N)=O | 0.380 |